# Bonds broken and formed (calculated, isolated molecules, 298.15 K, bond dissociation enthalpies in kcal/mol, ±0.5 kcal/mol)

COC(=O)c1cc(C=O)co1 + ammonia, N → formamide, NC=O + 2-methoxycarbonylfuran, COC(=O)c1ccco1; broken C-C in COC(=O)c1cc(C=O)co1 105.2, N-H in ammonia, N 107.2; formed C-N in formamide, NC=O 99.4, C-H in 2-methoxycarbonylfuran, COC(=O)c1ccco1 120.3; ΔH 212.4 - 219.7 = -7.3 kcal/mol